**Conformers (computed, gas phase, atoms numbered as in the SMILES, hydrogens last, ±0.1 kcal/mol)**

CS/C=C/N(C)CC(F)F:

conformer  shape                                                                    relative energy (kcal/mol)
1          C1-S2-C3-C4 112°; C3-C4-N5-C6 -4°; C4-N5-C7-C8 76°; N5-C7-C8-F9 65°      0.00
2          C1-S2-C3-C4 114°; C3-C4-N5-C6 164°; C4-N5-C7-C8 76°; N5-C7-C8-F9 67°     0.41
3          C1-S2-C3-C4 105°; C3-C4-N5-C6 -164°; C4-N5-C7-C8 -76°; N5-C7-C8-F9 175°  0.64
4          C1-S2-C3-C4 108°; C3-C4-N5-C6 -5°; C4-N5-C7-C8 82°; N5-C7-C8-F9 -57°     1.03

CS/C=C\N(C)CC(F)F:

conformer  shape                                                                    relative energy (kcal/mol)
1          C1-S2-C3-C4 -137°; C3-C4-N5-C6 167°; C4-N5-C7-C8 71°; N5-C7-C8-F9 64°    0.00
2          C1-S2-C3-C4 -129°; C3-C4-N5-C6 -179°; C4-N5-C7-C8 108°; N5-C7-C8-F9 63°  0.31
3          C1-S2-C3-C4 125°; C3-C4-N5-C6 179°; C4-N5-C7-C8 -103°; N5-C7-C8-F9 -63°  0.38
4          C1-S2-C3-C4 70°; C3-C4-N5-C6 176°; C4-N5-C7-C8 63°; N5-C7-C8-F9 63°      0.58
5          C1-S2-C3-C4 -112°; C3-C4-N5-C6 3°; C4-N5-C7-C8 82°; N5-C7-C8-F9 67°      1.60

Cc1ccc(C[C@@H](C#N)CC(=O)O)cc1:

conformer  shape                                                                                               relative energy (kcal/mol)
1          C4-C5-C6-C7 77°; C5-C6-C7-C8 -73°; C6-C7-C10-C11 66°; C7-C10-C11-O12 9°; C10-C11-O13-H26 -178°      0.00
2          C4-C5-C6-C7 85°; C5-C6-C7-C8 67°; C6-C7-C10-C11 72°; C7-C10-C11-O12 11°; C10-C11-O13-H26 -178°      0.46
3          C4-C5-C6-C7 109°; C5-C6-C7-C8 175°; C6-C7-C10-C11 169°; C7-C10-C11-O12 -20°; C10-C11-O13-H26 178°   0.93
4          C4-C5-C6-C7 103°; C5-C6-C7-C8 -180°; C6-C7-C10-C11 -62°; C7-C10-C11-O12 10°; C10-C11-O13-H26 -179°  1.23
5          C4-C5-C6-C7 79°; C5-C6-C7-C8 -68°; C6-C7-C10-C11 167°; C7-C10-C11-O12 -19°; C10-C11-O13-H26 178°    1.26

OB(O)/C=C\c1cccc(CCl)c1:

conformer  shape                                                                                         relative energy (kcal/mol)
1          H14-O1-B2-O3 179°; O1-B2-O3-H15 -1°; O1-B2-C4-C5 13°; C4-C5-C6-C7 -137°; C9-C10-C11-Cl12 92°  0.00
2          H14-O1-B2-O3 0°; O1-B2-O3-H15 179°; O1-B2-C4-C5 -167°; C4-C5-C6-C7 47°; C9-C10-C11-Cl12 -90°  0.11
3          H14-O1-B2-O3 179°; O1-B2-O3-H15 0°; O1-B2-C4-C5 14°; C4-C5-C6-C7 47°; C9-C10-C11-Cl12 87°     0.17

COC(=O)CC(C)(C)SC:

conformer  shape                                                                   relative energy (kcal/mol)
1          C1-O2-C3-O4 4°; O2-C3-C5-C6 108°; C3-C5-C6-C7 -174°; C5-C6-S9-C10 -58°  0.00
2          C1-O2-C3-O4 1°; O2-C3-C5-C6 103°; C3-C5-C6-C7 71°; C5-C6-S9-C10 69°     0.82
3          C1-O2-C3-O4 -1°; O2-C3-C5-C6 179°; C3-C5-C6-C7 64°; C5-C6-S9-C10 66°    0.95
4          C1-O2-C3-O4 1°; O2-C3-C5-C6 101°; C3-C5-C6-C7 61°; C5-C6-S9-C10 -70°    1.03
5          C1-O2-C3-O4 0°; O2-C3-C5-C6 179°; C3-C5-C6-C7 -63°; C5-C6-S9-C10 175°   1.18

CS[C@@H]1CCCN[C@@H](S(N)(=O)=O)C1:

conformer  shape                                                      relative energy (kcal/mol)
1          C1-S2-C3-C4 -169°; N7-C8-S9-N10 -167°; C8-S9-N10-H26 109°  0.00
2          C1-S2-C3-C4 -72°; N7-C8-S9-N10 -158°; C8-S9-N10-H26 -121°  0.79
3          C1-S2-C3-C4 -168°; N7-C8-S9-N10 -47°; C8-S9-N10-H26 -116°  0.92
4          C1-S2-C3-C4 -175°; N7-C8-S9-N10 51°; C8-S9-N10-H26 129°    1.61
5          C1-S2-C3-C4 65°; N7-C8-S9-N10 -50°; C8-S9-N10-H26 113°     1.86